# Geometry (computed, isolated molecules, Å, at the energy minimum)

## CN[C@H]1C[C@H](NC(C)=O)C[C@H](CCO)[C@@H]1Sc1ccccc1, C17H26N2O2S

48
CN[C@H]1C[C@H](NC(C)=O)C[C@H](CCO)[C@@H]1Sc1ccccc1 C17H26N2O2S
C 1.751 -1.371 -3.168
H 0.782 2.008 1.076
C 0.450 1.162 1.689
H 4.183 0.042 3.015
H 2.645 0.736 3.505
O -3.680 1.121 2.421
C 2.694 -0.016 1.474
C 1.186 -0.105 1.253
H 1.868 -1.446 3.565
C 1.472 -2.006 -4.372
S 1.538 0.710 -1.365
C 1.196 -0.121 -2.891
C 0.659 -1.388 -5.318
H -3.894 3.469 3.795
C -1.413 0.628 0.104
H 0.101 -3.286 -0.353
H -4.578 3.619 2.183
C -0.961 -3.051 -0.296
C -3.650 3.491 2.735
H -0.900 -0.767 -1.439
H -1.358 -3.049 -1.319
H 3.078 0.911 1.040
N -1.159 -1.787 0.397
H -2.142 -1.667 0.603
C 0.825 -0.494 -0.186
H -0.509 0.352 -5.784
C 3.105 -0.077 2.935
H 0.788 -0.935 1.847
H -1.296 3.079 1.836
H -1.443 -3.849 0.265
O 2.819 -1.330 3.540
H 0.688 1.401 2.727
H -2.990 4.333 2.539
H -0.051 1.462 -3.617
C 0.381 0.496 -3.839
C -3.045 2.161 2.358
H 2.405 -1.839 -2.444
H -1.390 0.186 2.202
H -1.133 1.460 -0.545
H 1.301 -1.451 -0.403
H 1.902 -2.976 -4.577
H 3.186 -0.838 0.948
C 0.122 -0.134 -5.053
N -1.743 2.190 1.972
H -2.493 0.490 0.024
C -0.695 -0.630 -0.367
H 0.450 -1.880 -6.257
C -1.054 0.987 1.543

Rotational constants (GHz): 0.310, 0.165, 0.133

## CN[C@H]1C[C@H](NC(C)=O)C[C@@H](CCO)[C@H]1Sc1ccccc1, C17H26N2O2S

48
CN[C@H]1C[C@H](NC(C)=O)C[C@@H](CCO)[C@H]1Sc1ccccc1 C17H26N2O2S
H -2.604 5.389 2.889
H 3.991 -0.913 0.124
C -2.468 4.659 0.875
H 0.890 -1.464 0.577
H 1.767 0.088 -1.886
H -1.413 -1.387 0.012
H 0.723 -1.677 -3.144
C -3.148 0.435 0.724
H -1.700 -1.414 -2.457
C 1.145 -0.517 0.085
H -3.286 5.266 0.512
H -2.491 1.060 -1.100
H -0.626 -3.177 -1.157
C -1.286 -0.468 -0.576
N 0.253 -2.929 -1.573
C 0.758 -5.297 -1.355
H 1.890 0.379 1.889
C 2.264 0.130 0.892
C -0.355 3.100 1.794
H 2.437 -1.457 -1.387
C -0.754 3.011 0.459
H -0.412 0.523 1.144
S 0.089 1.952 -0.682
C -1.809 3.799 0.002
O 4.325 -0.141 2.019
H -0.810 0.094 -2.580
C -1.028 3.946 2.666
H 5.139 -0.642 2.070
C 0.428 -1.579 -2.098
C 1.138 -3.921 -1.849
H -3.282 -0.518 1.237
N -2.581 0.186 -0.593
H 0.579 -5.934 -2.219
H -2.113 3.731 -1.034
O 2.175 -3.718 -2.458
C 1.541 -0.840 -1.352
C 3.469 -0.769 1.072
H -0.127 -5.297 -0.722
C -2.086 4.728 2.209
H 3.151 -1.753 1.435
H -4.130 0.890 0.607
H 2.578 1.065 0.426
H -2.548 1.089 1.366
H 0.485 2.514 2.142
C -0.896 -0.831 -2.006
C -0.145 0.312 0.108
H -0.717 4.006 3.699
H 1.598 -5.712 -0.805

Rotational constants (GHz): 0.412, 0.153, 0.125

## CN[C@H]1C[C@H](NC)[C@@H]2N(B(O)O)[C@@H](Br)[C@]2(N)[C@@H]1OC(F)(F)F, C10H19BBrF3N4O3

41
CN[C@H]1C[C@H](NC)[C@@H]2N(B(O)O)[C@@H](Br)[C@]2(N)[C@@H]1OC(F)(F)F C10H19BBrF3N4O3
C -0.424 1.447 3.717
F 2.165 2.692 1.930
C -0.354 1.026 -0.807
H -1.039 1.924 4.477
B 0.292 -1.272 -3.427
H 0.253 2.200 3.319
H 1.392 -3.523 0.876
H -2.462 -0.260 0.731
H 0.244 -0.426 2.100
H -0.317 -3.882 0.559
O -0.453 -2.420 -3.443
H -2.001 0.355 3.063
C -0.944 -0.329 -1.295
N -1.317 2.081 -0.985
H 0.784 -2.188 -0.903
H -1.641 -2.237 -0.611
H 1.776 0.692 -1.607
C 0.391 -3.100 0.863
H 0.146 -2.804 1.883
C -0.567 0.160 1.650
H -0.073 2.131 0.997
C -0.969 -1.441 -0.259
H -1.695 2.067 -1.924
N -1.282 0.938 2.656
H -1.830 -1.564 1.728
H 0.186 0.668 4.191
H -1.954 -0.201 -1.692
N 0.371 -1.940 -0.014
O 1.563 0.893 0.756
H 1.547 -0.136 -4.408
H -0.289 -2.932 -4.236
H -0.882 2.987 -0.856
F 3.583 1.642 0.697
F 2.037 2.851 -0.203
C -1.551 -0.803 0.997
O 1.199 -1.031 -4.419
N 0.085 -0.390 -2.333
C 0.743 0.800 -1.915
C 2.313 1.995 0.795
C 0.134 1.117 0.655
Br 0.840 2.214 -3.304

Rotational constants (GHz): 0.282, 0.210, 0.154

## CN[C@@H]1C[C@H](NC)[C@H](OC(F)(F)F)[C@]2(N)[C@@H](Br)N(B(O)O)[C@H]12, C10H19BBrF3N4O3

41
CN[C@@H]1C[C@H](NC)[C@H](OC(F)(F)F)[C@]2(N)[C@@H](Br)N(B(O)O)[C@H]12 C10H19BBrF3N4O3
F -2.007 -2.407 -2.537
Br -3.303 1.207 2.102
F -2.557 -0.442 -3.230
H -0.429 -3.953 -1.149
N -1.258 -1.208 2.022
C -2.259 -1.154 -2.158
O 0.051 3.868 1.194
C 1.434 -0.194 -0.656
H 0.067 0.987 2.265
C 0.695 -1.506 -0.465
C 1.408 0.616 0.634
H -2.689 0.831 -0.262
C -2.028 0.866 0.593
H 1.927 0.012 1.400
H 1.000 -1.949 0.497
H 3.935 2.812 0.458
H 1.737 2.574 1.118
N 0.931 -2.415 -1.569
H -1.422 -0.685 2.873
H 1.892 -2.323 -1.866
O -1.237 -0.567 -1.533
H 0.993 0.381 -1.470
H 0.976 -4.435 -2.077
C -0.003 0.796 1.188
C 0.645 -3.806 -1.255
N -0.925 1.758 0.553
H 2.473 -0.401 -0.923
B -0.984 3.189 0.619
C -1.057 -0.319 0.915
H -2.073 -1.792 1.874
F -3.362 -1.216 -1.383
H 1.128 -4.150 -0.331
H 3.887 1.277 -0.391
O -2.053 3.901 0.155
C -0.791 -1.205 -0.320
H -1.355 -2.128 -0.188
C 3.517 1.808 0.485
H -2.777 3.369 -0.176
N 2.068 1.894 0.449
H -0.097 4.815 1.167
H 3.901 1.294 1.377

Rotational constants (GHz): 0.262, 0.203, 0.149

## CN[C@H]1C[C@H](NN)C[C@@H](F)[C@H]1Nc1cncnc1, C11H19FN6

37
CN[C@H]1C[C@H](NN)C[C@@H](F)[C@H]1Nc1cncnc1 C11H19FN6
C 1.911 0.686 -2.949
C -0.023 -1.170 0.580
H -1.830 0.595 1.739
H 1.019 -2.654 2.554
H 2.211 -0.108 0.261
N 1.800 -0.180 -0.659
C -1.548 -1.257 0.688
N 2.600 1.257 -3.939
N -3.649 -0.024 0.862
C 2.459 0.462 -1.684
H 0.364 -2.164 0.343
H -2.235 0.534 -1.277
H -0.066 1.708 -1.387
C 0.593 -1.704 2.879
N 0.684 -0.747 1.787
H -0.017 -0.741 -1.502
H -0.427 -1.893 3.229
H -4.199 0.093 2.813
C 0.362 -0.260 -0.594
C -0.325 1.104 -0.517
H 4.413 2.074 -4.469
H 4.287 0.755 -0.575
H -4.063 0.896 0.760
F 0.177 1.800 0.591
H -1.947 -1.730 -0.214
H 0.356 0.162 2.085
N -4.053 -0.614 2.101
H -2.254 1.983 -0.272
H -4.932 -1.085 1.944
H 1.182 -1.343 3.719
C 3.785 0.888 -1.528
C -2.197 0.111 0.822
C 3.851 1.612 -3.670
H -1.839 -1.882 1.530
N 4.482 1.455 -2.502
H 0.894 0.396 -3.182
C -1.826 0.983 -0.368

Rotational constants (GHz): 0.909, 0.215, 0.191